Distorted molecules: calculated forces (kJ/mol/nm, ±9) and positions (nm); atoms in the order of the SMILES, hydrogens last

**O[C@H](Br)/C=C\c1ccc(F)cc1**

Energy above the relaxed shape: 517.1 kJ/mol

20
forces, positions
O 9671 -19456 9538 -0.1522 0.2885 0.1776
C -519 2474 3078 -0.1462 0.1582 0.1082
Br -2944 -1164 -599 -0.3226 0.1288 0.0660
C -5198 6633 4095 -0.0872 0.0473 0.1940
C 4995 -5443 -3152 -0.0079 -0.0423 0.1617
C -7714 2631 1718 0.0519 -0.0760 0.0175
C 3079 -1110 1544 -0.0435 -0.0538 -0.0987
C -2343 874 2661 0.0091 -0.0806 -0.2248
C 2468 400 3196 0.1376 -0.1277 -0.2314
F 1571 -643 -4905 0.1858 -0.1318 -0.3476
C -8832 1757 4456 0.2334 -0.1438 -0.1310
C 4120 -1743 -6797 0.1727 -0.1174 0.0132
H -8121 16748 -9152 -0.1808 0.3529 0.1489
H 2102 84 -2481 -0.1100 0.1766 0.0158
H 816 -336 -2775 -0.1227 0.0604 0.3090
H 4 13 -536 0.0269 -0.1067 0.2434
H -79 27 -547 -0.1429 -0.0227 -0.0710
H 60 -333 -650 -0.0489 -0.0523 -0.3099
H 5197 -1104 -979 0.3287 -0.1593 -0.1335
H 1668 -311 2286 0.2334 -0.1259 0.0936

**C=C(/C=C/CC)CC**

Energy above the relaxed shape: 26.6 kJ/mol

22
forces, positions
C -21 -19 -21 0.2516 0.0450 0.0561
C 16 -14 42 0.1330 0.0185 -0.0008
C -8 7 -6 0.0108 0.0639 0.0658
C 332 307 -120 -0.1145 0.0455 0.0220
C 842 111 -490 -0.2362 0.0933 0.0945
C -3608 1768 2049 -0.3184 -0.0256 0.1315
C -18 1 -17 0.1191 -0.0557 -0.1309
C 14 -24 -22 0.2495 -0.0997 -0.1953
H 5 10 20 0.2564 0.0988 0.1497
H 11 0 -12 0.3451 0.0142 0.0119
H 1 -4 -24 0.0253 0.1177 0.1592
H -17 -6 9 -0.1316 -0.0082 -0.0708
H -57 -69 48 -0.2057 0.1504 0.1822
H -81 -82 27 -0.2924 0.1614 0.0302
H 729 -656 357 -0.2747 -0.0896 0.2038
H 1783 -802 -1028 -0.4161 0.0149 0.1876
H 73 -545 -834 -0.3598 -0.0795 0.0499
H 7 3 2 0.0555 -0.1430 -0.1139
H 2 -2 6 0.0637 0.0077 -0.2006
H -8 3 -3 0.3050 -0.1675 -0.1306
H 6 11 25 0.2296 -0.1516 -0.2890
H -2 2 -6 0.3136 -0.0144 -0.2173

**CN(/C=C\P(C)C)CC(=O)O**

Energy above the relaxed shape: 130.6 kJ/mol

25
forces, positions
C -388 -3956 889 0.0455 -0.2402 -0.1981
N 5358 875 1177 -0.0068 -0.1846 -0.0765
C -2200 -1139 836 0.1048 -0.1180 -0.0035
C 2717 -2504 -1650 0.1012 -0.0197 0.0927
P -844 2400 2156 -0.0199 0.0985 0.1181
C -1200 629 969 0.0817 0.2504 0.0798
C -314 -1350 -2455 -0.0038 0.1139 0.3128
C -3064 2542 -1398 -0.1248 -0.1199 -0.0841
C -3217 -2081 3418 -0.1316 0.0108 -0.1737
O 4359 2083 -2596 -0.0418 0.0639 -0.2210
O -620 -1125 337 -0.2555 0.0648 -0.1733
H -393 499 467 0.1366 -0.3016 -0.1810
H 86 1987 -1664 0.0723 -0.1799 -0.2767
H 104 680 -182 -0.0250 -0.3197 -0.2307
H 136 444 -110 0.1899 -0.1852 -0.0093
H -918 211 -138 0.2026 -0.0122 0.1395
H 145 -17 -1142 0.0947 0.2581 -0.0248
H 393 -865 -162 0.0274 0.3433 0.1124
H 354 -96 277 0.1784 0.2486 0.1271
H -145 -132 255 -0.0494 0.0255 0.3547
H 923 86 246 0.0990 0.1185 0.3385
H -744 1204 555 -0.0549 0.2008 0.3403
H -158 -37 268 -0.1613 -0.0880 0.0122
H -576 -856 -56 -0.1999 -0.1797 -0.1312
H 206 516 -300 -0.2554 0.1423 -0.2286

**C#CCC[C@H](Cl)C(C)C**

Energy above the relaxed shape: 435.9 kJ/mol

22
forces, positions
C 3777 -5642 -1289 -0.1726 0.3108 -0.1538
C -7670 9631 2213 -0.0906 0.2023 -0.1832
C 1689 1229 -1053 -0.0110 0.0963 -0.2337
C 4374 -2281 -5527 -0.0159 -0.0129 -0.1290
C 2593 5196 6554 0.0172 0.0162 0.0007
Cl -98 -44 -408 0.1995 0.0604 0.0145
C -851 -4371 -3335 -0.0079 -0.0765 0.1149
C -6786 2891 480 0.0336 -0.0423 0.2489
C -2331 -541 -1480 0.0622 -0.2218 0.0745
H 2334 -2390 -886 -0.2516 0.3936 -0.1194
H 694 -343 2357 -0.0409 0.0789 -0.3465
H -1018 -1048 -587 0.0937 0.1437 -0.2276
H -1268 1339 760 0.0561 -0.0974 -0.1686
H -4822 -2135 -258 -0.1037 -0.0554 -0.1231
H 170 -1557 -1459 -0.0212 0.1184 0.0454
H 1385 -336 186 -0.1223 -0.0870 0.1105
H 927 -1449 -50 -0.0162 0.0601 0.2735
H -429 -725 729 -0.0060 -0.1124 0.3174
H 6688 589 730 0.1274 -0.0349 0.2606
H 795 647 3335 0.0231 -0.2574 -0.0402
H -179 675 171 0.1712 -0.2245 0.0659
H 27 664 -1182 0.0357 -0.2974 0.1548

**C=C/C=C/OCc1ccc(N)cc1**

Energy above the relaxed shape: 27.6 kJ/mol

26
forces, positions
C 30 15 -56 -0.4284 -0.1132 0.3461
C -25 -22 71 -0.4034 -0.0687 0.2222
C 24 -5 0 -0.2706 -0.0504 0.1669
C 3 7 -23 -0.2541 -0.0053 0.0415
O 2 8 12 -0.1386 0.0168 -0.0246
C -18 -61 -41 -0.0188 -0.0135 0.0472
C 225 29 -200 0.0981 0.0140 -0.0415
C 980 -421 -1324 0.1293 -0.0724 -0.1463
C -1500 4118 5060 0.2381 -0.0523 -0.2370
C -343 -1370 -873 0.3158 0.0665 -0.2115
N 109 159 64 0.4199 0.0957 -0.2997
C -134 -212 -60 0.2851 0.1532 -0.1066
C 3 -10 -13 0.1773 0.1269 -0.0232
H -19 -1 6 -0.5294 -0.1250 0.3821
H 4 0 5 -0.3479 -0.1388 0.4136
H -4 5 -9 -0.4868 -0.0441 0.1573
H -14 3 -8 -0.1861 -0.0743 0.2300
H 4 0 9 -0.3391 0.0187 -0.0211
H 9 11 6 -0.0144 0.0478 0.1374
H -4 4 2 -0.0219 -0.1187 0.0770
H -123 -20 111 0.0687 -0.1606 -0.1625
H 729 -2250 -2686 0.2588 -0.1146 -0.3119
H 36 19 -26 0.4923 0.1538 -0.2610
H 10 23 11 0.4581 0.0155 -0.3469
H 10 -36 -40 0.3454 0.2418 -0.0910
H 5 6 1 0.1545 0.1955 0.0574

**Fc1ccc(C[C@H](Br)Oc2ccccc2)cc1**

Energy above the relaxed shape: 267.8 kJ/mol

29
forces, positions
F -448 -987 582 0.2520 0.3671 -0.2518
C 4692 -297 2297 0.2248 0.2424 -0.2026
C -5057 973 -2707 0.1312 0.1655 -0.2547
C 3123 -11 1313 0.0932 0.0378 -0.2142
C 46 3279 -208 0.1845 -0.0256 -0.1252
C -460 -4717 -829 0.1636 -0.1541 -0.0712
C -574 -250 297 0.0632 -0.1616 0.0392
Br 229 799 -341 0.0510 -0.3546 0.1138
O -647 1021 791 -0.0593 -0.1229 -0.0068
C 154 -2098 -5151 -0.1528 -0.0609 0.0878
C -5890 3838 1433 -0.1399 -0.0904 0.2180
C -387 1058 -4186 -0.2496 -0.0377 0.2979
C 4664 -3230 6802 -0.3639 0.0332 0.2303
C -1806 1124 -5020 -0.3666 0.0347 0.1016
C 2094 -165 4673 -0.2688 -0.0137 0.0165
C -1871 3243 -3125 0.2943 0.0453 -0.0689
C -514 1128 -433 0.3196 0.1800 -0.1085
H 1235 -1050 800 0.0584 0.2223 -0.3243
H -619 -386 -240 0.0100 -0.0121 -0.2560
H 108 252 535 0.1249 -0.2206 -0.1525
H -320 405 143 0.2567 -0.2051 -0.0410
H 40 137 698 0.0963 -0.1033 0.1228
H 3446 -2226 1670 -0.0689 -0.1396 0.2644
H -28 -262 1812 -0.2468 -0.0432 0.4011
H -1374 850 114 -0.4332 0.0597 0.3042
H -194 -8 -629 -0.4549 0.0810 0.0610
H 44 7 -2334 -0.2748 -0.0106 -0.0851
H 1616 -1195 1677 0.3582 -0.0025 -0.0060
H -1300 -1232 -429 0.4065 0.2448 -0.0718

**C=CCCBNC(C)=O**

Energy above the relaxed shape: 337.2 kJ/mol

21
forces, positions
C -5475 5500 11847 0.1885 0.1052 0.1863
C 2906 -7202 -7238 0.2249 0.0420 0.0911
C -3930 1971 578 0.2039 -0.1116 0.0672
C 1656 1012 -4177 0.1078 -0.1262 -0.0534
B -1054 1858 -1004 -0.0312 -0.0601 -0.0480
N 4259 -3881 2784 -0.0973 0.0261 -0.1480
C 3258 224 -4839 -0.2216 0.0891 -0.1368
C -3466 -890 -4732 -0.3080 0.0754 -0.0209
O -2542 1074 911 -0.2389 0.1471 -0.2435
H 1933 1138 -2579 0.1208 0.0529 0.2801
H 123 -1645 -1010 0.1986 0.2160 0.2136
H 714 561 -1043 0.2774 0.0881 0.0127
H 1445 660 -628 0.1394 -0.1575 0.1505
H 1693 -904 -27 0.2914 -0.1633 0.0480
H 183 -282 182 0.0873 -0.2306 -0.0780
H -839 -1006 2977 0.1586 -0.0855 -0.1661
H -1097 -347 1765 -0.0916 -0.0749 0.0456
H -2412 1291 669 -0.0294 0.0221 -0.2302
H 646 -314 785 -0.3988 0.1332 -0.0496
H 2326 1747 4773 -0.2633 0.0974 0.0619
H -333 -564 8 -0.3330 -0.0287 -0.0139

**C=C(C)CO/C=C/C=O**

Energy above the relaxed shape: 45.2 kJ/mol

19
forces, positions
C 24 -29 13 0.2859 -0.0465 -0.0464
C -34 8 -4 0.1718 0.0158 -0.0755
C -7 -12 9 0.1637 0.1358 -0.1648
C 27 -3 -51 0.0421 -0.0356 -0.0216
O -62 -23 29 -0.0202 0.0696 0.0531
C 65 72 5 -0.1397 0.0417 0.1054
C -95 251 149 -0.2098 -0.0727 0.0966
C -1204 1731 1356 -0.3393 -0.0790 0.1628
O 378 737 108 -0.4124 -0.1759 0.1614
H -3 17 -9 0.2879 -0.1327 0.0190
H -2 -2 4 0.3801 -0.0130 -0.0877
H 3 1 -4 0.1002 0.1150 -0.2511
H 5 4 5 0.1193 0.2200 -0.1119
H -5 3 -3 0.2623 0.1647 -0.2004
H 3 4 1 -0.0251 -0.0641 -0.1031
H 5 -8 15 0.0575 -0.1218 0.0434
H -16 -31 -9 -0.1788 0.1262 0.1607
H -39 -23 16 -0.1762 -0.1603 0.0433
H 956 -2700 -1629 -0.3750 0.0312 0.2274